Conformers, calculated (isolated molecules, atoms numbered as in the SMILES, hydrogens last, ±0.004 eV):

N#CC[C@@H](N)C(=O)NCc1ccc(C#N)cc1

{"conformer": "1", "shape": "C2-C3-C4-N5 58°; C3-C4-N5-H21 -72°; C3-C4-C6-O7 31°; C4-C6-N8-C9 -180°; C6-N8-C9-C10 -90°", "delta_e_ev": 0.000}
{"conformer": "2", "shape": "C2-C3-C4-N5 -53°; C3-C4-N5-H21 43°; C3-C4-C6-O7 40°; C4-C6-N8-C9 -178°; C6-N8-C9-C10 95°", "delta_e_ev": 0.003}
{"conformer": "3", "shape": "C2-C3-C4-N5 -53°; C3-C4-N5-H21 43°; C3-C4-C6-O7 38°; C4-C6-N8-C9 -180°; C6-N8-C9-C10 85°", "delta_e_ev": 0.048}
{"conformer": "4", "shape": "C2-C3-C4-N5 -56°; C3-C4-N5-H21 -160°; C3-C4-C6-O7 74°; C4-C6-N8-C9 174°; C6-N8-C9-C10 93°", "delta_e_ev": 0.071}

c1cc2c(nn1)C[C@@H](SC[C@H]1CCCCNC1)SC2

{"conformer": "1", "shape": "C7-C8-S9-C10 62°; C8-S9-C10-C11 156°; S9-C10-C11-C12 173°", "delta_e_ev": 0.000}
{"conformer": "2", "shape": "C7-C8-S9-C10 -62°; C8-S9-C10-C11 131°; S9-C10-C11-C12 -67°", "delta_e_ev": 0.014}
{"conformer": "3", "shape": "C7-C8-S9-C10 -174°; C8-S9-C10-C11 62°; S9-C10-C11-C12 63°", "delta_e_ev": 0.016}
{"conformer": "4", "shape": "C7-C8-S9-C10 -178°; C8-S9-C10-C11 66°; S9-C10-C11-C12 67°", "delta_e_ev": 0.017}
{"conformer": "5", "shape": "C7-C8-S9-C10 -76°; C8-S9-C10-C11 -170°; S9-C10-C11-C12 176°", "delta_e_ev": 0.047}

COc1cccc(NCBr)c1

{"conformer": "1", "shape": "C1-O2-C3-C4 178°; C6-C7-N8-C9 -175°; C7-N8-C9-Br10 70°", "delta_e_ev": 0.000}
{"conformer": "2", "shape": "C1-O2-C3-C4 3°; C6-C7-N8-C9 -171°; C7-N8-C9-Br10 69°", "delta_e_ev": 0.003}
{"conformer": "3", "shape": "C1-O2-C3-C4 -2°; C6-C7-N8-C9 12°; C7-N8-C9-Br10 69°", "delta_e_ev": 0.011}
{"conformer": "4", "shape": "C1-O2-C3-C4 -180°; C6-C7-N8-C9 9°; C7-N8-C9-Br10 70°", "delta_e_ev": 0.018}

CS(=O)(=O)/C=C/C=C/Cc1ccccc1

{"conformer": "1", "shape": "C1-S2-C5-C6 112°; C5-C6-C7-C8 -179°; C7-C8-C9-C10 0°; C8-C9-C10-C11 -88°", "delta_e_ev": 0.000}
{"conformer": "2", "shape": "C1-S2-C5-C6 -113°; C5-C6-C7-C8 -180°; C7-C8-C9-C10 -117°; C8-C9-C10-C11 -124°", "delta_e_ev": 0.022}
{"conformer": "3", "shape": "C1-S2-C5-C6 -113°; C5-C6-C7-C8 179°; C7-C8-C9-C10 -119°; C8-C9-C10-C11 -100°", "delta_e_ev": 0.023}
{"conformer": "4", "shape": "C1-S2-C5-C6 -111°; C5-C6-C7-C8 -179°; C7-C8-C9-C10 123°; C8-C9-C10-C11 -70°", "delta_e_ev": 0.023}

CS(=O)(=O)/C=C/C=C\Cc1ccccc1

{"conformer": "1", "shape": "C1-S2-C5-C6 -112°; C5-C6-C7-C8 -179°; C7-C8-C9-C10 -116°; C8-C9-C10-C11 71°", "delta_e_ev": 0.000}
{"conformer": "2", "shape": "C1-S2-C5-C6 -112°; C5-C6-C7-C8 -180°; C7-C8-C9-C10 -119°; C8-C9-C10-C11 -97°", "delta_e_ev": 0.003}
{"conformer": "3", "shape": "C1-S2-C5-C6 112°; C5-C6-C7-C8 -178°; C7-C8-C9-C10 114°; C8-C9-C10-C11 91°", "delta_e_ev": 0.004}
{"conformer": "4", "shape": "C1-S2-C5-C6 113°; C5-C6-C7-C8 179°; C7-C8-C9-C10 -110°; C8-C9-C10-C11 -104°", "delta_e_ev": 0.006}
{"conformer": "5", "shape": "C1-S2-C5-C6 -112°; C5-C6-C7-C8 -177°; C7-C8-C9-C10 105°; C8-C9-C10-C11 82°", "delta_e_ev": 0.013}

CC(C)c1ccc2ccc(C3CC3)nc2c1

{"conformer": "1", "shape": "C1-C2-C4-C5 -61°; C9-C10-C11-C12 -144°", "delta_e_ev": 0.000}
{"conformer": "2", "shape": "C1-C2-C4-C5 -62°; C9-C10-C11-C12 -35°", "delta_e_ev": 0.066}
{"conformer": "3", "shape": "C1-C2-C4-C5 -118°; C9-C10-C11-C12 -35°", "delta_e_ev": 0.084}